Isomers (computed, gas phase, 298.15 K, ±0.012 eV)

**C16H29NO4**

| isomer | relative enthalpy (eV) |
| --- | --- |
| CN([C@H]1CCCCO1)[C@]1(CO)C[C@@]2(C(C)(C)C)OC[C@H]2O1 | 0.000 |
| CN([C@H]1CCCCO1)[C@]1(CO)C[C@@]2(C(C)(C)C)OC[C@@H]2O1 | 2.160 |

**C9H10ClNO**

| isomer | relative enthalpy (eV) |
| --- | --- |
| OC[N@]1C[C@H]1c1ccc(Cl)cc1 | 0.000 |
| OC[N@]1C[C@@H]1c1ccc(Cl)cc1 | 0.129 |

**C7H6F3NO5**

| isomer | relative enthalpy (eV) |
| --- | --- |
| CC(=O)O[C@H]1C(=O)NC(=O)[C@@H]1OC(F)(F)F | 0.000 |
| CC(=O)O[C@H]1C(=O)NC(=O)[C@H]1OC(F)(F)F | 0.107 |

**C14H24Cl2N2S**

| isomer | relative enthalpy (eV) |
| --- | --- |
| N[C@H](Cl)[C@H]1CCC[C@H]1S[C@@H]1C[C@@H](Cl)[C@@H]2CNCC[C@H]21 | 0.000 |
| N[C@H](Cl)[C@@H]1CCC[C@H]1S[C@H]1C[C@@H](Cl)[C@@H]2CNCC[C@H]21 | 0.026 |
| N[C@H](Cl)[C@H]1CCC[C@@H]1S[C@H]1C[C@@H](Cl)[C@H]2CNCC[C@H]21 | 0.037 |
| N[C@H](Cl)[C@H]1CCC[C@@H]1S[C@@H]1C[C@@H](Cl)[C@H]2CNCC[C@@H]21 | 0.097 |

**C13H19NO5**

| isomer | relative enthalpy (eV) |
| --- | --- |
| CN[C@]12C[C@H](C=O)C[C@@]1([C@@H](OC1CC1)C(=O)OC)O2 | 0.000 |
| CN[C@]12C[C@H](C=O)C[C@@]1([C@H](OC1CC1)C(=O)OC)O2 | 0.016 |

**C7H10O3**

| isomer | relative enthalpy (eV) |
| --- | --- |
| C=C(C)[C@H]1O[C@@H]1OC(C)=O | 0.000 |
| C=C(C)[C@H]1O[C@H]1OC(C)=O | 0.007 |